Conformers (calculated, gas phase, atoms numbered as in the SMILES, hydrogens last, machine-learned potential, ±0.4 kJ/mol)

FC(F)(F)[C@H]1C[C@@H]2CCC[C@]23CCCC[C@]3(CCn2ccnc2)C1:

conformer: shape | ΔE (kJ/mol)
1: F1-C2-C5-C6 62°; C15-C16-C17-C18 -70°; C16-C17-C18-N19 176°; C17-C18-N19-C20 76°; C2 on C5 axial; C8 on C7 equatorial; C10 on C11 equatorial; C12 on C11 axial; C15 on C16 equatorial; C17 on C16 axial; C10 on C11 axial; C7 on C11 equatorial; C17 on C16 equatorial; C24 on C16 axial | 0.00
2: F1-C2-C5-C6 -60°; C15-C16-C17-C18 -77°; C16-C17-C18-N19 65°; C17-C18-N19-C20 -113°; C2 on C5 axial; C8 on C7 equatorial; C10 on C11 equatorial; C12 on C11 axial; C15 on C16 equatorial; C17 on C16 axial; C10 on C11 axial; C7 on C11 equatorial; C17 on C16 equatorial; C24 on C16 axial | 2.86
3: F1-C2-C5-C6 66°; C15-C16-C17-C18 33°; C16-C17-C18-N19 173°; C17-C18-N19-C20 -73°; C2 on C5 axial; C8 on C7 equatorial; C10 on C11 equatorial; C12 on C11 axial; C15 on C16 equatorial; C17 on C16 axial; C10 on C11 axial; C7 on C11 equatorial; C17 on C16 equatorial; C24 on C16 axial | 11.24
4: F1-C2-C5-C6 -65°; C15-C16-C17-C18 -64°; C16-C17-C18-N19 -176°; C17-C18-N19-C20 77° | 14.59
5: F1-C2-C5-C6 69°; C15-C16-C17-C18 34°; C16-C17-C18-N19 -79°; C17-C18-N19-C20 135°; C2 on C5 axial; C8 on C7 equatorial; C10 on C11 equatorial; C12 on C11 axial; C15 on C16 equatorial; C17 on C16 axial; C10 on C11 axial; C7 on C11 equatorial; C17 on C16 equatorial; C24 on C16 axial | 15.06

CC(C)(C)C(=C=O)CCc1ccccc1:

1: C1-C2-C5-C6 -115°; C2-C5-C8-C9 -133°; C5-C8-C9-C10 63°; C8-C9-C10-C11 78° | 0.00
2: C1-C2-C5-C6 -7°; C2-C5-C8-C9 -97°; C5-C8-C9-C10 -63°; C8-C9-C10-C11 -77° | 1.90
3: C1-C2-C5-C6 -7°; C2-C5-C8-C9 169°; C5-C8-C9-C10 -180°; C8-C9-C10-C11 -96° | 2.03

O=[N+]([O-])c1ccc([C@H]2CN2)cc1:

1: O1-N2-C4-C5 179°; C6-C7-C8-C9 -57° | 0.00
2: O1-N2-C4-C5 -180°; C6-C7-C8-C9 -128° | 11.83

CS[C@H]1CCC[C@H](Cc2ccccc2)O1:

1: C1-S2-C3-C4 -178°; C6-C7-C8-C9 175°; C7-C8-C9-C10 -84°; S2 on C3 axial; C8 on C7 equatorial | 0.00
2: C1-S2-C3-C4 178°; C6-C7-C8-C9 -53°; C7-C8-C9-C10 -74°; S2 on C3 axial; C8 on C7 equatorial | 6.16
3: C1-S2-C3-C4 75°; C6-C7-C8-C9 65°; C7-C8-C9-C10 74°; S2 on C3 axial; C8 on C7 equatorial | 17.48
4: C1-S2-C3-C4 74°; C6-C7-C8-C9 -54°; C7-C8-C9-C10 -75°; S2 on C3 axial; C8 on C7 equatorial | 19.36

O=S(=O)(N[C@H]1CCCC[C@H]2CCCC[C@@H]21)[C@H]1Cc2sccc2N1:

1: O1-S2-N4-C5 -173°; S2-N4-C5-C6 83°; O1-S2-C16-C17 165°; C9 on C10 equatorial; C5 on C15 equatorial | 0.00
2: O1-S2-N4-C5 -154°; S2-N4-C5-C6 80°; O1-S2-C16-C17 -39°; C9 on C10 equatorial; C5 on C15 equatorial | 8.26
3: O1-S2-N4-C5 -153°; S2-N4-C5-C6 85°; O1-S2-C16-C17 -35°; C9 on C10 equatorial; C5 on C15 equatorial | 8.41
4: O1-S2-N4-C5 -171°; S2-N4-C5-C6 132°; O1-S2-C16-C17 51°; C9 on C10 equatorial; C5 on C15 equatorial | 11.95
5: O1-S2-N4-C5 -21°; S2-N4-C5-C6 83°; O1-S2-C16-C17 -169° | 19.44

O=S(=O)(N[C@H]1CCCC[C@@H]2CCCC[C@H]21)[C@H]1Cc2sccc2N1:

1: O1-S2-N4-C5 -167°; S2-N4-C5-C6 89°; O1-S2-C16-C17 171°; C9 on C10 equatorial; C5 on C15 equatorial | 0.00
2: O1-S2-N4-C5 -21°; S2-N4-C5-C6 85°; O1-S2-C16-C17 -171°; C9 on C10 equatorial; C5 on C15 equatorial | 2.44
3: O1-S2-N4-C5 -26°; S2-N4-C5-C6 119°; O1-S2-C16-C17 46°; C9 on C10 equatorial; C5 on C15 equatorial | 6.81
4: O1-S2-N4-C5 -152°; S2-N4-C5-C6 84°; O1-S2-C16-C17 -35°; C9 on C10 equatorial; C5 on C15 equatorial | 9.32
5: O1-S2-N4-C5 -20°; S2-N4-C5-C6 84°; O1-S2-C16-C17 -170°; C9 on C10 equatorial; C5 on C15 equatorial | 10.87